# Calculated conformers (gas phase, atoms numbered as in the SMILES, hydrogens last, ±0.004 eV)

## CCCOC(=O)/C=C\C#N

conformer,shape,energy above the lowest (eV)
1,C1-C2-C3-O4 63°; C2-C3-O4-C5 -179°; C3-O4-C5-O6 -1°; O4-C5-C7-C8 -2°,0.000
2,C1-C2-C3-O4 60°; C2-C3-O4-C5 83°; C3-O4-C5-O6 3°; O4-C5-C7-C8 12°,0.025
3,C1-C2-C3-O4 -180°; C2-C3-O4-C5 -179°; C3-O4-C5-O6 0°; O4-C5-C7-C8 -1°,0.027
4,C1-C2-C3-O4 178°; C2-C3-O4-C5 83°; C3-O4-C5-O6 2°; O4-C5-C7-C8 9°,0.035

## CC(=O)NC/C=N/CN(C)C

conformer,shape,energy above the lowest (eV)
1,C1-C2-N4-C5 -179°; C2-N4-C5-C6 177°; N4-C5-C6-N7 1°; C6-N7-C8-N9 125°; N7-C8-N9-C10 -62°,0.000
2,C1-C2-N4-C5 177°; C2-N4-C5-C6 -175°; N4-C5-C6-N7 0°; C6-N7-C8-N9 125°; N7-C8-N9-C10 -63°,0.000
3,C1-C2-N4-C5 179°; C2-N4-C5-C6 -180°; N4-C5-C6-N7 1°; C6-N7-C8-N9 122°; N7-C8-N9-C10 -63°,0.012
4,C1-C2-N4-C5 180°; C2-N4-C5-C6 -179°; N4-C5-C6-N7 0°; C6-N7-C8-N9 125°; N7-C8-N9-C10 -173°,0.061
5,C1-C2-N4-C5 180°; C2-N4-C5-C6 -179°; N4-C5-C6-N7 0°; C6-N7-C8-N9 67°; N7-C8-N9-C10 65°,0.097

## O=C(C[N+](=O)[O-])O/N=C\c1ccncc1

conformer,shape,energy above the lowest (eV)
1,O1-C2-C3-N4 119°; C2-C3-N4-O5 159°; O1-C2-O7-N8 177°; C2-O7-N8-C9 174°; N8-C9-C10-C11 -7°,0.000
2,O1-C2-C3-N4 1°; C2-C3-N4-O5 88°; O1-C2-O7-N8 179°; C2-O7-N8-C9 178°; N8-C9-C10-C11 4°,0.008
3,O1-C2-C3-N4 -180°; C2-C3-N4-O5 85°; O1-C2-O7-N8 -1°; C2-O7-N8-C9 -176°; N8-C9-C10-C11 158°,0.008